## Calculated conformers (gas phase, atoms numbered as in the SMILES, hydrogens last, from a machine-learned potential, ±0.004 eV)

### C=CC/C=N/Cc1ccc(C#N)cc1

conformer	shape	ΔE (eV)
1	C1-C2-C3-C4 -115°; C2-C3-C4-N5 -115°; C4-N5-C6-C7 -125°; N5-C6-C7-C8 144°	0.000
2	C1-C2-C3-C4 -115°; C2-C3-C4-N5 -115°; C4-N5-C6-C7 -124°; N5-C6-C7-C8 -49°	0.002
3	C1-C2-C3-C4 -115°; C2-C3-C4-N5 -114°; C4-N5-C6-C7 123°; N5-C6-C7-C8 -137°	0.003
4	C1-C2-C3-C4 -13°; C2-C3-C4-N5 112°; C4-N5-C6-C7 119°; N5-C6-C7-C8 169°	0.012

### CC(=O)OCNC(=O)CC1CC1

conformer	shape	ΔE (eV)
1	C1-C2-O4-C5 179°; C2-O4-C5-N6 -66°; O4-C5-N6-C7 -82°; C5-N6-C7-O8 -13°; N6-C7-C9-C10 -92°	0.000
2	C1-C2-O4-C5 -180°; C2-O4-C5-N6 -67°; O4-C5-N6-C7 -86°; C5-N6-C7-O8 -10°; N6-C7-C9-C10 -73°	0.015
3	C1-C2-O4-C5 -180°; C2-O4-C5-N6 -69°; O4-C5-N6-C7 -89°; C5-N6-C7-O8 -8°; N6-C7-C9-C10 151°	0.019
4	C1-C2-O4-C5 178°; C2-O4-C5-N6 -68°; O4-C5-N6-C7 -85°; C5-N6-C7-O8 -9°; N6-C7-C9-C10 -100°	0.020